**Bonds broken and formed, calculated (isolated molecules, 298.15 K, bond dissociation enthalpies in kJ/mol, ±1.9 kJ/mol)**

C=CCCC(F)C=O + Cl -> C=CCCl + CC(F)C=O
Broken: C-C in C=CCCC(F)C=O 319.4, Cl-H in Cl 431.1
Formed: C-Cl in C=CCCl 290.4, C-H in CC(F)C=O 430.7
ΔH = 750.5 - 721.1 = 29.4 kJ/mol

CC(C)CC=O + O -> CC(C)(O)CC=O + [H][H]
Broken: C-H in CC(C)CC=O 404.2, O-H in O 496.4
Formed: C-O in CC(C)(O)CC=O 406.2, H-H in [H][H] 435.4
ΔH = 900.6 - 841.6 = 59.0 kJ/mol

CC(N)(O)F + CCl -> CC(C)(O)F + NCl
Broken: C-N in CC(N)(O)F 396.1, C-Cl in CCl 349.7
Formed: C-C in CC(C)(O)F 383.7, N-Cl in NCl 256.4
ΔH = 745.8 - 640.1 = 105.7 kJ/mol

CC(=O)CC(=O)CCl + BrBr -> Br + CC(=O)CC(=O)C(Cl)Br
Broken: H-C in CC(=O)CC(=O)CCl 379.0, Br-Br in BrBr 192.5
Formed: H-Br in Br 364.7, C-Br in CC(=O)CC(=O)C(Cl)Br 231.3
ΔH = 571.5 - 596.0 = -24.5 kJ/mol